Geometry and vibrations (calculated, gas phase, Å, at the energy minimum)

**C[Si](C)(C)[N@]1C[C@H]1c1ccc(Cl)cc1, C11H16ClNSi**

Harmonic vibrations (cm^-1): 22, 37, 40, 83, 116, 137, 145, 154, 158, 176, 189, 214, 229, 260, 297, 326, 361, 408, 417, 462, 526, 610, 637, 656, 673, 687, 698, 706, 734, 761, 774, 790, 839, 852, 863, 867, 874, 907, 953, 964, 990, 1026, 1034, 1092, 1116, 1118, 1122, 1160, 1189, 1230, 1275, 1288, 1291, 1296, 1310, 1326, 1409, 1449, 1456, 1459, 1460, 1467, 1470, 1477, 1517, 1532, 1622, 1648, 3025, 3030, 3030, 3089, 3101, 3105, 3109, 3111, 3112, 3119, 3120, 3175, 3184, 3194, 3211, 3212
Zero-point energy: 6.593 eV
Entropy at 298.15 K (vibrations below 60 cm^-1 counted as 60): 539.5 J/(mol K)
Rotational constants (GHz): 1.488, 0.206, 0.201

30
C[Si](C)(C)[N@]1C[C@H]1c1ccc(Cl)cc1
C -0.2955 -1.0687 -1.4804
H 1.0515 -2.6427 1.8011
C -3.2729 -0.0856 -0.0727
C 3.7115 -0.2154 0.4085
H -1.4760 2.6693 -2.3516
H -0.7031 -1.3911 0.6475
C 3.1082 -2.0540 1.8576
H 2.1028 0.6137 -0.7530
C 2.3971 -0.1377 -0.0333
H -1.2131 -1.5778 -1.7573
N -0.3813 0.2115 -0.7980
C 1.7967 -1.9640 1.4061
H -0.7313 2.9214 0.6405
H 3.3945 -2.7892 2.5949
Si -1.8689 1.0682 -0.5166
C 1.4293 -1.0127 0.4567
H 4.4643 0.4631 0.0353
H -1.2524 1.6916 1.7902
H -2.4263 2.8301 1.1308
H -3.0872 -0.6139 0.8637
C -1.5424 2.2374 0.8910
H -4.1949 0.4850 0.0543
H -3.4563 -0.8293 -0.8498
Cl 5.6926 -1.2722 1.9114
H 0.5259 -1.1737 -2.1780
C 0.0259 -0.9544 -0.0306
H -3.2012 2.5293 -2.0020
C 4.0556 -1.1760 1.3507
H -2.3831 1.2693 -2.9236
C -2.2700 1.9685 -2.0935

**Cc1ccc([C@H]2C[N@@]2C)cc1, C10H13N**

Harmonic vibrations (cm^-1): 27, 37, 76, 155, 188, 224, 320, 328, 375, 385, 414, 476, 504, 583, 649, 696, 739, 780, 812, 850, 855, 878, 966, 985, 987, 1008, 1040, 1047, 1065, 1089, 1124, 1134, 1140, 1170, 1202, 1214, 1226, 1246, 1309, 1328, 1340, 1406, 1418, 1442, 1449, 1496, 1500, 1502, 1503, 1514, 1559, 1619, 1666, 3001, 3039, 3089, 3105, 3110, 3122, 3128, 3140, 3166, 3172, 3183, 3194, 3206
Zero-point energy: 5.623 eV
Entropy at 298.15 K (vibrations below 60 cm^-1 counted as 60): 423.6 J/(mol K)
Rotational constants (GHz): 2.833, 0.632, 0.597

24
Cc1ccc([C@H]2C[N@@]2C)cc1
H 3.2654 -1.0058 -1.8584
H 1.0492 1.1024 -3.7714
H 2.2276 -0.2589 -0.6272
H 1.6467 1.4493 -2.0777
H -0.4495 2.1837 1.9190
C -0.5828 1.2671 1.3587
C 2.2552 -0.9761 -1.4541
C -0.3553 0.0544 -0.7237
C -1.5851 0.2163 3.4208
H -0.7508 -0.3797 -2.8125
C -0.9214 -1.0584 -0.0961
H -1.0975 1.0328 3.9496
C -0.1962 1.2186 0.0216
N 1.3417 -0.6520 -2.5405
C -1.1403 0.1574 1.9869
H -1.0550 -1.9722 -0.6615
H -2.6625 0.3736 3.4856
C -1.3027 -1.0089 1.2367
H 2.0100 -1.9615 -1.0610
H -1.7320 -1.8861 1.7037
H 0.2265 2.0990 -0.4424
C 0.0463 -0.0581 -2.1533
C 1.1194 0.7759 -2.7436
H -1.3570 -0.7127 3.9408

**Cc1ccc([C@H]2C[N@@]2C2CC2)cc1, C12H15N**

Harmonic vibrations (cm^-1): 27, 32, 48, 76, 148, 156, 242, 268, 325, 337, 378, 414, 458, 493, 507, 605, 650, 698, 726, 743, 792, 814, 835, 842, 854, 882, 914, 965, 966, 986, 1000, 1008, 1038, 1043, 1050, 1065, 1070, 1082, 1122, 1132, 1133, 1138, 1194, 1201, 1202, 1232, 1238, 1246, 1309, 1325, 1339, 1402, 1413, 1418, 1440, 1459, 1497, 1501, 1507, 1512, 1559, 1619, 1666, 3038, 3105, 3111, 3114, 3128, 3140, 3149, 3154, 3168, 3170, 3184, 3191, 3208, 3239, 3251
Zero-point energy: 6.552 eV
Entropy at 298.15 K (vibrations below 60 cm^-1 counted as 60): 459.2 J/(mol K)
Rotational constants (GHz): 1.564, 0.482, 0.426

28
Cc1ccc([C@H]2C[N@@]2C2CC2)cc1
C -1.3402 -1.0418 1.0812
H -0.6039 4.0569 -2.5508
H -1.4040 -2.3658 -0.6752
C -1.4367 0.4290 -0.9736
H 1.5999 -3.8812 1.3267
H 0.1854 4.6616 -1.0924
C -1.0886 1.5992 -1.6430
C -0.2937 2.5660 -1.0339
C 0.1125 3.8118 -1.7691
C 0.8677 -1.9879 0.4831
C 2.0947 -1.7182 1.2946
H -2.0620 -0.3026 -1.4670
C -0.9985 0.1959 0.3266
H -2.2716 -3.0471 0.7846
H 2.4930 -3.3472 -0.1769
H 0.8080 -1.5208 -0.4953
H 1.0872 3.6819 -2.2413
H -1.4448 1.7622 -2.6522
C 0.1347 2.3352 0.2748
N -0.3585 -2.1379 1.2176
C 1.8803 -3.0741 0.6684
H 0.7466 3.0770 0.7723
C -0.2124 1.1710 0.9448
H 1.9526 -1.6444 2.3619
C -1.5504 -2.3413 0.3982
H -1.8814 -0.8717 2.0041
H 0.1341 1.0069 1.9572
H 2.8500 -1.0721 0.8744